**Conformers of CN(C)[C@H]1C(=O)NC(=O)[C@@H]1B(O)O, calculated (gas phase, atoms numbered as in the SMILES, hydrogens last, ±0.004 eV)**

conformer: shape | ΔE (eV)
- 1: C1-N2-C4-C5 -47°; C8-C10-B11-O12 35°; C10-B11-O12-H23 -6°; C10-B11-O13-H24 -178°; hydrogen bond O12-H···O9 2.05 Å | 0.000
- 2: C1-N2-C4-C5 -49°; C8-C10-B11-O12 18°; C10-B11-O12-H23 0°; C10-B11-O13-H24 -1°; hydrogen bond O12-H···O9 2.13 Å | 0.027
- 3: C1-N2-C4-C5 -60°; C8-C10-B11-O12 -149°; C10-B11-O12-H23 -179°; C10-B11-O13-H24 -5°; hydrogen bond O13-H···O9 2.01 Å | 0.041